Effects of one substituent, computed (gas phase, 298.15 K, from a machine-learned potential, ±0.5 kcal/mol)

Bond dissociation enthalpy

substituent,molecule,product,bond dissociation enthalpy (kcal/mol)
acetyl,CC(=O)c1cccc(NCCO)c1,CC(=O)c1cc[c]c(NCCO)c1 + [H],113.0
ethyl,CCc1cccc(NCCO)c1,CCc1cc[c]c(NCCO)c1 + [H],112.5
hydroxymethyl,OCCNc1cccc(CO)c1,OCCNc1[c]ccc(CO)c1 + [H],113.3
methoxy,COc1cccc(NCCO)c1,COc1cc[c]c(NCCO)c1 + [H],113.4
hydroxy,OCCNc1cccc(O)c1,OCCNc1[c]ccc(O)c1 + [H],113.4
tert-butyl,CC(C)(C)c1cccc(NCCO)c1,CC(C)(C)c1cc[c]c(NCCO)c1 + [H],112.8
dimethylamino,CN(C)c1cccc(NCCO)c1,CN(C)c1cc[c]c(NCCO)c1 + [H],113.3
aminomethyl,NCc1cccc(NCCO)c1,NCc1cc[c]c(NCCO)c1 + [H],113.0
mercapto,OCCNc1cccc(S)c1,OCCNc1[c]ccc(S)c1 + [H],113.2
cyclopropyl,OCCNc1cccc(C2CC2)c1,OCCNc1[c]ccc(C2CC2)c1 + [H],112.6
nitro,O=[N+]([O-])c1cccc(NCCO)c1,O=[N+]([O-])c1cc[c]c(NCCO)c1 + [H],113.5
bromo,OCCNc1cccc(Br)c1,OCCNc1[c]ccc(Br)c1 + [H],113.2

Deprotonation enthalpy

substituent	molecule	product	deprotonation enthalpy (kcal/mol)
methoxycarbonyl	COC(=O)C(N)C(=O)O	COC(=O)[C-](N)C(=O)O	337.6
4-methoxyphenyl	COc1ccc(C(N)C(=O)O)cc1	COc1ccc([C-](N)C(=O)O)cc1	352.0
ethyl	CCC(N)C(=O)O	CC[C-](N)C(=O)O	369.1
difluoromethyl	NC(C(=O)O)C(F)F	N[C-](C(=O)O)C(F)F	350.8
acetamido	CC(=O)NC(N)C(=O)O	CC(=O)N[C-](N)C(=O)O	361.3
amino	NC(N)C(=O)O	N[C-](N)C(=O)O	371.6
dimethylamino	CN(C)C(N)C(=O)O	CN(C)[C-](N)C(=O)O	367.4
H	glycine, NCC(=O)O	N[CH-]C(=O)O	369.8
carbamoyl	NC(=O)C(N)C(=O)O	NC(=O)[C-](N)C(=O)O	340.6
nitro	NC(C(=O)O)[N+](=O)[O-]	N[C-](C(=O)O)[N+](=O)[O-]	320.7
methoxymethyl	COCC(N)C(=O)O	COC[C-](N)C(=O)O	362.6
2-oxopropyl	CC(=O)CC(N)C(=O)O	CC(=O)C[C-](N)C(=O)O	363.2

substituent,molecule,product,deprotonation enthalpy (kcal/mol)
carbamoyl,CC(CCF)C(N)=O,C[C-](CCF)C(N)=O,371.2
formyl,CC(C=O)CCF,C[C-](C=O)CCF,358.5
peroxycarboxy,CC(CCF)C(=O)OO,C[C-](CCF)C(=O)OO,354.6
carboxy,CC(CCF)C(=O)O,C[C-](CCF)C(=O)O,366.2
methoxycarbonyl,COC(=O)C(C)CCF,COC(=O)[C-](C)CCF,367.0
acetyl,CC(=O)C(C)CCF,CC(=O)[C-](C)CCF,363.4
cyano,CC(C#N)CCF,C[C-](C#N)CCF,370.7
nitro,CC(CCF)[N+](=O)[O-],C[C-](CCF)[N+](=O)[O-],351.0
methylsulfonyl,CC(CCF)S(C)(=O)=O,C[C-](CCF)S(C)(=O)=O,364.1